## Calculated conformers (isolated molecules, atoms numbered as in the SMILES, hydrogens last, from a machine-learned potential, ±0.4 kJ/mol)

### O=CC=S

| conformer | shape | ΔE (kJ/mol) |
| --- | --- | --- |
| 1 | O1-C2-C3-S4 179° | 0.0 |
| 2 | O1-C2-C3-S4 -2° | 19.0 |

### OB(O)C=S

| conformer | shape | ΔE (kJ/mol) |
| --- | --- | --- |
| 1 | H6-O1-B2-O3 0°; O1-B2-O3-H7 180°; O1-B2-C4-S5 180° | 0.0 |
| 2 | H6-O1-B2-O3 180°; O1-B2-O3-H7 -180°; O1-B2-C4-S5 179° | 11.7 |
| 3 | H6-O1-B2-O3 180°; O1-B2-O3-H7 0°; O1-B2-C4-S5 179° | 22.5 |

### OC=S

| conformer | shape | ΔE (kJ/mol) |
| --- | --- | --- |
| 1 | H4-O1-C2-S3 0° | 0.0 |
| 2 | H4-O1-C2-S3 180° | 21.6 |

### OCCC=S

| conformer | shape | ΔE (kJ/mol) |
| --- | --- | --- |
| 1 | H6-O1-C2-C3 176°; O1-C2-C3-C4 -62°; C2-C3-C4-S5 -117° | 0.0 |
| 2 | H6-O1-C2-C3 -49°; O1-C2-C3-C4 71°; C2-C3-C4-S5 -99° | 0.2 |
| 3 | H6-O1-C2-C3 -72°; O1-C2-C3-C4 -61°; C2-C3-C4-S5 -123° | 2.3 |
| 4 | H6-O1-C2-C3 67°; O1-C2-C3-C4 175°; C2-C3-C4-S5 111° | 2.8 |
| 5 | H6-O1-C2-C3 -175°; O1-C2-C3-C4 -174°; C2-C3-C4-S5 -111° | 3.4 |